Proton affinities of CN(C)C1(NC(=O)N(N)c2n[nH]nc2C#CF)CC1 (computed, gas phase, 298.15 K, from a machine-learned potential, ±0.7 kcal/mol):

ion formed: atom | proton affinity (kcal/mol)
C[NH+](C)C1(NC(=O)N(N)c2n[nH]nc2C#CF)CC1: N | 233.5
CN(C)C1(NC(=[OH+])N(N)c2n[nH]nc2C#CF)CC1: O | 224.4
CN(C)C1(NC(=O)N(N)c2[nH+][nH]nc2C#CF)CC1: N | 216.7
CN(C)C1(NC(=O)N(N)c2n[nH][nH+]c2C#CF)CC1: N | 205.2